Computed conformers of Clc1ccc([SiH2]OC[C@H]2CO2)cc1 (gas phase, atoms numbered as in the SMILES, hydrogens last, from a machine-learned potential, ±0.004 eV):

conformer	shape	relative energy (eV)
1	C4-C5-Si6-O7 -98°; C5-Si6-O7-C8 112°; Si6-O7-C8-C9 -77°; O7-C8-C9-C10 -23°	0.000
2	C4-C5-Si6-O7 -101°; C5-Si6-O7-C8 47°; Si6-O7-C8-C9 70°; O7-C8-C9-C10 -147°	0.017
3	C4-C5-Si6-O7 -110°; C5-Si6-O7-C8 -107°; Si6-O7-C8-C9 92°; O7-C8-C9-C10 -149°	0.047
4	C4-C5-Si6-O7 -76°; C5-Si6-O7-C8 -84°; Si6-O7-C8-C9 65°; O7-C8-C9-C10 -152°	0.048
5	C4-C5-Si6-O7 147°; C5-Si6-O7-C8 -52°; Si6-O7-C8-C9 144°; O7-C8-C9-C10 -149°	0.052